Relaxed molecules: computed positions (nm); atoms in the order of the SMILES, hydrogens last

26
C11H12N2O
C -0.4434 0.2510 -0.2123
C -0.3099 0.2357 -0.1445
O -0.2745 0.3080 -0.0541
C -0.2210 0.1244 -0.1974
C -0.1019 0.0981 -0.1120
C -0.0638 -0.0237 -0.0719
C 0.0545 -0.0432 0.0098
N 0.0921 -0.1602 0.0452
C 0.2063 -0.1701 0.1264
C 0.3038 -0.2646 0.0949
C 0.4159 -0.2738 0.1759
N 0.4359 -0.1995 0.2852
C 0.3405 -0.1114 0.3156
C 0.2251 -0.0924 0.2405
H -0.4902 0.3439 -0.1813
H -0.5074 0.1671 -0.1847
H -0.4318 0.2489 -0.3207
H -0.2805 0.0341 -0.2120
H -0.1895 0.1562 -0.2976
H -0.0444 0.1847 -0.0812
H -0.1193 -0.1127 -0.0990
H 0.1110 0.0463 0.0379
H 0.2916 -0.3281 0.0084
H 0.4937 -0.3453 0.1523
H 0.3568 -0.0525 0.4050
H 0.1503 -0.0209 0.2717

SMILES: CC(=O)C/C=C/C=N/c1ccncc1


19
C9H6ClF3
F -0.1270 -0.0578 0.3582
C -0.0055 -0.0199 0.3174
F 0.0827 -0.1069 0.3679
F 0.0197 0.0985 0.3749
C 0.0035 -0.0120 0.1680
C -0.1101 0.0170 0.0929
C -0.1007 0.0288 -0.0449
C 0.0219 0.0112 -0.1100
C 0.0367 0.0195 -0.2555
C -0.0640 0.0118 -0.3426
Cl -0.0390 0.0213 -0.5126
C 0.1351 -0.0161 -0.0327
C 0.1264 -0.0279 0.1053
H -0.2052 0.0306 0.1423
H -0.1893 0.0534 -0.1016
H 0.1374 0.0297 -0.2939
H -0.1674 -0.0022 -0.3150
H 0.2307 -0.0290 -0.0816
H 0.2145 -0.0500 0.1637

SMILES: FC(F)(F)c1ccc(/C=C/Cl)cc1


18
C7H8O3
C -0.0290 -0.0410 -0.2562
C -0.1223 -0.0762 -0.1681
C -0.1123 -0.0529 -0.0206
C -0.1000 -0.1886 0.0477
O -0.1951 -0.2514 0.0861
O 0.0025 0.0257 0.0072
C 0.0118 0.0687 0.1352
C 0.1159 0.1408 0.1793
C 0.2285 0.1793 0.0945
O 0.3227 0.2442 0.1349
H -0.0425 -0.0620 -0.3612
H 0.0609 0.0102 -0.2255
H -0.2123 -0.1280 -0.1992
H -0.2026 -0.0036 0.0165
H 0.0036 -0.2259 0.0566
H -0.0707 0.0419 0.2004
H 0.1170 0.1726 0.2824
H 0.2239 0.1462 -0.0104

SMILES: C=C[C@@H](C=O)O/C=C\C=O


29
C11H15OPS
C 0.0079 -0.4491 0.1491
O -0.0776 -0.3429 0.1874
C -0.0401 -0.2178 0.1519
C -0.1271 -0.1151 0.1902
C -0.0975 0.0158 0.1593
C 0.0188 0.0498 0.0880
C 0.0482 0.1907 0.0553
S -0.0245 0.3150 0.1341
C 0.1428 0.2200 -0.0563
P 0.0666 0.2252 -0.2275
C -0.0343 0.0718 -0.2336
C -0.0679 0.3474 -0.2054
C 0.1039 -0.0543 0.0503
C 0.0762 -0.1871 0.0822
H 0.1068 -0.4378 0.1935
H 0.0169 -0.4552 0.0405
H -0.0386 -0.5396 0.1868
H -0.2172 -0.1410 0.2441
H -0.1645 0.0951 0.1894
H 0.2242 0.1479 -0.0630
H 0.1864 0.3187 -0.0425
H 0.0301 -0.0160 -0.2314
H -0.1070 0.0645 -0.1528
H -0.0873 0.0720 -0.3290
H -0.1368 0.3212 -0.1250
H -0.1229 0.3530 -0.2993
H -0.0257 0.4456 -0.1846
H 0.1952 -0.0339 -0.0036
H 0.1455 -0.2640 0.0521

SMILES: COc1ccc(C(=S)CP(C)C)cc1